Heats of reaction, computed (gas phase, 298.15 K, machine-learned potential, ±3 kJ/mol)

reaction: ΔH (kJ/mol); ΔG (kJ/mol)
COC(=O)C=CCC=O + CO ⇌ COC(=O)C=CCC(O)OC: -56; -3
CN(C=C[N+](=O)[O-])CC(=O)O + Cl ⇌ CN(CC(=O)O)CC(Cl)[N+](=O)[O-]: -3; 44
COCOC(=O)NCCO + C ⇌ CCNC(=O)OCOC + CO: 24; 13
C#CCC1CN1C=O + C ⇌ C#C + CCC1CN1C=O: 24; 24
N#CCC=CCBr + ClCl ⇌ N#CC(Cl)C=CCBr + Cl: -95; -93
O=C(O)c1ccncc1S ⇌ Sc1cccnc1 + O=C=O: -25; -74